**Conformers, calculated (isolated molecules, atoms numbered as in the SMILES, hydrogens last, machine-learned potential, ±0.4 kJ/mol)**

NC[C@@H](CF)Cc1ccc(N)cc1:

| conformer | shape | ΔE (kJ/mol) |
| --- | --- | --- |
| 1 | H14-N1-C2-C3 -168°; N1-C2-C3-C4 65°; C2-C3-C4-F5 67°; C2-C3-C6-C7 177°; C3-C6-C7-C8 97° | 0.00 |
| 2 | H14-N1-C2-C3 -162°; N1-C2-C3-C4 -58°; C2-C3-C4-F5 -53°; C2-C3-C6-C7 63°; C3-C6-C7-C8 -101° | 0.83 |
| 3 | H14-N1-C2-C3 -165°; N1-C2-C3-C4 172°; C2-C3-C4-F5 66°; C2-C3-C6-C7 176°; C3-C6-C7-C8 100° | 3.11 |
| 4 | H14-N1-C2-C3 66°; N1-C2-C3-C4 172°; C2-C3-C4-F5 65°; C2-C3-C6-C7 176°; C3-C6-C7-C8 99° | 4.19 |
| 5 | H14-N1-C2-C3 60°; N1-C2-C3-C4 172°; C2-C3-C4-F5 -179°; C2-C3-C6-C7 -63°; C3-C6-C7-C8 90° | 4.52 |

O=C(/C=C(\O)C1CC1)Cc1ccc([N+](=O)[O-])cc1:

| conformer | shape | ΔE (kJ/mol) |
| --- | --- | --- |
| 1 | O1-C2-C3-C4 -1°; C3-C4-O5-H20 0°; C3-C4-C6-C7 -146°; O1-C2-C9-C10 -133°; C2-C9-C10-C11 69°; hydrogen bond O5-H···O1 1.63 Å | 0.00 |
| 2 | O1-C2-C3-C4 -1°; C3-C4-O5-H20 0°; C3-C4-C6-C7 -147°; O1-C2-C9-C10 -137°; C2-C9-C10-C11 -105°; hydrogen bond O5-H···O1 1.63 Å | 0.13 |
| 3 | O1-C2-C3-C4 -1°; C3-C4-O5-H20 0°; C3-C4-C6-C7 38°; O1-C2-C9-C10 95°; C2-C9-C10-C11 116°; hydrogen bond O5-H···O1 1.62 Å | 6.78 |
| 4 | O1-C2-C3-C4 0°; C3-C4-O5-H20 0°; C3-C4-C6-C7 34°; O1-C2-C9-C10 -82°; C2-C9-C10-C11 -111°; hydrogen bond O5-H···O1 1.61 Å | 7.02 |
| 5 | O1-C2-C3-C4 0°; C3-C4-O5-H20 0°; C3-C4-C6-C7 36°; O1-C2-C9-C10 133°; C2-C9-C10-C11 104°; hydrogen bond O5-H···O1 1.63 Å | 7.54 |

C[S@@](=O)CCC(F)(F)F:

| conformer | shape | ΔE (kJ/mol) |
| --- | --- | --- |
| 1 | C1-S2-C4-C5 -173°; S2-C4-C5-C6 180°; C4-C5-C6-F7 60° | 0.00 |
| 2 | C1-S2-C4-C5 -69°; S2-C4-C5-C6 -166°; C4-C5-C6-F7 -60° | 2.02 |
| 3 | C1-S2-C4-C5 -169°; S2-C4-C5-C6 -83°; C4-C5-C6-F7 -59° | 4.56 |
| 4 | C1-S2-C4-C5 70°; S2-C4-C5-C6 172°; C4-C5-C6-F7 60° | 7.84 |
| 5 | C1-S2-C4-C5 105°; S2-C4-C5-C6 -75°; C4-C5-C6-F7 -174° | 12.38 |

COc1cccc(OC(F)(F)F)c1:

| conformer | shape | ΔE (kJ/mol) |
| --- | --- | --- |
| 1 | C1-O2-C3-C4 -180°; C6-C7-O8-C9 1°; C7-O8-C9-F10 -61° | 0.00 |
| 2 | C1-O2-C3-C4 -179°; C6-C7-O8-C9 179°; C7-O8-C9-F10 61° | 0.86 |
| 3 | C1-O2-C3-C4 0°; C6-C7-O8-C9 0°; C7-O8-C9-F10 61° | 0.93 |